**Enthalpies of homolysis (computed, gas phase, 298.15 K, some bonds left out, machine-learned potential, ±2 kJ/mol)**

NC(=O)c1ccoc1:

| bond | radicals formed | enthalpy of homolysis (kJ/mol) |
| --- | --- | --- |
| C-H | NC(=O)c1[c]coc1 + hydrogen atom, [H] | 499.5 |
| N-H | [NH]C(=O)c1ccoc1 + hydrogen atom, [H] | 460.9 |
| C-C | N[C]=O + [c]1ccoc1 | 450.5 |
| C-N | amino radical, [NH2] + O=[C]c1ccoc1 | 409.1 |

CC(=O)Oc1cccc(C(=O)OC[N+](=O)[O-])c1:

| bond | radicals formed | enthalpy of homolysis (kJ/mol) |
| --- | --- | --- |
| C-H | CC(=O)Oc1cc[c]c(C(=O)OC[N+](=O)[O-])c1 + hydrogen atom, [H] | 479.7 |
| C-H | CC(=O)Oc1[c]c(C(=O)OC[N+](=O)[O-])ccc1 + hydrogen atom, [H] | 479.5 |
| C-H | CC(=O)Oc1[c]ccc(C(=O)OC[N+](=O)[O-])c1 + hydrogen atom, [H] | 476.5 |
| C-H | CC(=O)Oc1c[c]cc(C(=O)OC[N+](=O)[O-])c1 + hydrogen atom, [H] | 475.0 |
| C-C | CC(=O)Oc1c[c]ccc1 + O=[C]OC[N+](=O)[O-] | 465.1 |
| C-O | CC([O])=O + O=C(OC[N+](=O)[O-])c1c[c]ccc1 | 419.2 |
| C-H | CC(=O)Oc1cccc(C(=O)O[CH][N+](=O)[O-])c1 + hydrogen atom, [H] | 418.3 |
| C-O | CC(=O)Oc1cccc([C]=O)c1 + [O]C[N+](=O)[O-] | 416.0 |
| C-H | [CH2]C(=O)Oc1cccc(C(=O)OC[N+](=O)[O-])c1 + hydrogen atom, [H] | 412.3 |
| C-C | methyl radical, [CH3] + O=[C]Oc1cccc(C(=O)OC[N+](=O)[O-])c1 | 400.4 |
| C-O | CC(=O)Oc1cccc(C([O])=O)c1 + [CH2][N+](=O)[O-] | 366.5 |
| C-O | acetyl radical, C[C]=O + [O]c1cccc(C(=O)OC[N+](=O)[O-])c1 | 326.0 |
| C-N | [CH2]OC(=O)c1cccc(OC(C)=O)c1 + O=[N+][O-] | 244.5 |

NC(=O)C=CCc1ccccc1:

| bond | radicals formed | enthalpy of homolysis (kJ/mol) |
| --- | --- | --- |
| C-H | NC(=O)C=CCc1cc[c]cc1 + hydrogen atom, [H] | 472.5 |
| C-H | NC(=O)C=CCc1[c]cccc1 + hydrogen atom, [H] | 472.0 |
| C-H | NC(=O)C=CCc1c[c]ccc1 + hydrogen atom, [H] | 471.2 |
| N-H | [NH]C(=O)C=CCc1ccccc1 + hydrogen atom, [H] | 467.8 |
| C-H | NC(=O)[C]=CCc1ccccc1 + hydrogen atom, [H] | 461.7 |
| C-H | NC(=O)C=[C]Cc1ccccc1 + hydrogen atom, [H] | 455.1 |
| C-C | N[C]=O + [CH]=CCc1ccccc1 | 421.7 |
| C-N | amino radical, [NH2] + O=[C]C=CCc1ccccc1 | 410.3 |
| C-C | [CH]=CC(N)=O + benzyl radical, [CH2]c1ccccc1 | 376.8 |
| C-C | [CH2]C=CC(N)=O + phenyl radical, [c]1ccccc1 | 364.3 |
| C-H | NC(=O)C=C[CH]c1ccccc1 + hydrogen atom, [H] | 337.4 |

COC(=O)CC(C)(C)Br:

| bond | radicals formed | enthalpy of homolysis (kJ/mol) |
| --- | --- | --- |
| C-H | [CH2]C(C)(Br)CC(=O)OC + hydrogen atom, [H] | 418.6 |
| C-O | methoxy radical, C[O] + CC(C)(Br)C[C]=O | 418.3 |
| C-H | [CH2]OC(=O)CC(C)(C)Br + hydrogen atom, [H] | 416.8 |
| C-H | COC(=O)[CH]C(C)(C)Br + hydrogen atom, [H] | 396.8 |
| C-C | CO[C]=O + [CH2]C(C)(C)Br | 378.7 |
| C-C | COC(=O)C[C](C)Br + methyl radical, [CH3] | 370.9 |
| C-O | methyl radical, [CH3] + CC(C)(Br)CC([O])=O | 370.0 |
| C-C | [CH2]C(=O)OC + C[C](C)Br | 348.6 |
| C-Br | COC(=O)C[C](C)C + bromine atom, [Br] | 291.5 |